Electron affinities of radicals (computed, isolated molecules, 298.15 K, from a machine-learned potential, ±0.02 eV)

| radical | anion | electron affinity (eV) |
| --- | --- | --- |
| [C]#CCC1CCCO1 | [C-]#CCC1CCCO1 | 2.991 |
| [C]#CC1CCCO1 | [C-]#CC1CCCO1 | 3.105 |